# Computed conformers (isolated molecules, atoms numbered as in the SMILES, hydrogens last, machine-learned potential, ±0.4 kJ/mol)

## Cc1cscc1C(=O)O

conformer: shape, ΔE (kJ/mol)
1: C5-C6-C7-O8 180°; C6-C7-O9-H15 180°, 0.00
2: C5-C6-C7-O8 0°; C6-C7-O9-H15 -180°, 4.35
3: C5-C6-C7-O8 -154°; C6-C7-O9-H15 10°, 24.87
4: C5-C6-C7-O8 -1°; C6-C7-O9-H15 0°, 28.56

## Cc1cscc1CO

1: C5-C6-C7-O8 -111°; C6-C7-O8-H16 52°, 0.00
2: C5-C6-C7-O8 0°; C6-C7-O8-H16 179°, 5.49
3: C5-C6-C7-O8 115°; C6-C7-O8-H16 173°, 5.75
4: C5-C6-C7-O8 -93°; C6-C7-O8-H16 -35°, 6.72

## Cc1cscc1Cc1ccccc1

1: C5-C6-C7-C8 -114°; C6-C7-C8-C9 -142°, 0.00
2: C5-C6-C7-C8 2°; C6-C7-C8-C9 88°, 1.49
3: C5-C6-C7-C8 66°; C6-C7-C8-C9 67°, 8.24

## Clc1cscc1Cc1ccccc1

1: C5-C6-C7-C8 1°; C6-C7-C8-C9 85°, 0.00
2: C5-C6-C7-C8 -106°; C6-C7-C8-C9 -120°, 2.76